Conformers, calculated (gas phase, atoms numbered as in the SMILES, hydrogens last, from a machine-learned potential, ±0.1 kcal/mol)

CCO[C@H]1C[C@@H](NOC)[C@H]2CCS[C@@H]2CCO1

conformer,shape,relative energy (kcal/mol)
1,C1-C2-O3-C4 179°; C2-O3-C4-C5 170°; C5-C6-N7-O8 70°; C6-N7-O8-C9 -129°,0.00
2,C1-C2-O3-C4 -180°; C2-O3-C4-C5 171°; C5-C6-N7-O8 -151°; C6-N7-O8-C9 -170°,0.67
3,C1-C2-O3-C4 -78°; C2-O3-C4-C5 172°; C5-C6-N7-O8 -152°; C6-N7-O8-C9 -170°,1.67
4,C1-C2-O3-C4 -177°; C2-O3-C4-C5 171°; C5-C6-N7-O8 176°; C6-N7-O8-C9 126°,3.28
5,C1-C2-O3-C4 -84°; C2-O3-C4-C5 165°; C5-C6-N7-O8 73°; C6-N7-O8-C9 -129°,3.36

CCO[C@H]1C[C@H](NP(C)C)[C@H](C(=O)Oc2snnc2S)S1

conformer,shape,relative energy (kcal/mol)
1,C1-C2-O3-C4 179°; C2-O3-C4-C5 86°; C5-C6-N7-P8 164°; C6-N7-P8-C9 96°; C6-C11-C12-O13 -26°,0.00
2,C1-C2-O3-C4 -179°; C2-O3-C4-C5 174°; C5-C6-N7-P8 93°; C6-N7-P8-C9 161°; C6-C11-C12-O13 -20°,1.24
3,C1-C2-O3-C4 180°; C2-O3-C4-C5 87°; C5-C6-N7-P8 152°; C6-N7-P8-C9 -112°; C6-C11-C12-O13 -69°,1.32
4,C1-C2-O3-C4 -70°; C2-O3-C4-C5 179°; C5-C6-N7-P8 95°; C6-N7-P8-C9 -96°; C6-C11-C12-O13 -45°,1.55
5,C1-C2-O3-C4 -178°; C2-O3-C4-C5 175°; C5-C6-N7-P8 67°; C6-N7-P8-C9 -79°; C6-C11-C12-O13 -77°,3.23

CCO[C@H]1C[C@H](NP(C)C)[C@@H](C(=O)Oc2snnc2S)S1

conformer,shape,relative energy (kcal/mol)
1,C1-C2-O3-C4 -178°; C2-O3-C4-C5 174°; C5-C6-N7-P8 -53°; C6-N7-P8-C9 103°; C6-C11-C12-O13 -133°,0.00
2,C1-C2-O3-C4 75°; C2-O3-C4-C5 155°; C5-C6-N7-P8 111°; C6-N7-P8-C9 56°; C6-C11-C12-O13 -125°,0.21
3,C1-C2-O3-C4 -179°; C2-O3-C4-C5 174°; C5-C6-N7-P8 50°; C6-N7-P8-C9 86°; C6-C11-C12-O13 0°,1.23
4,C1-C2-O3-C4 -180°; C2-O3-C4-C5 176°; C5-C6-N7-P8 -54°; C6-N7-P8-C9 109°; C6-C11-C12-O13 20°,3.13
5,C1-C2-O3-C4 180°; C2-O3-C4-C5 176°; C5-C6-N7-P8 -66°; C6-N7-P8-C9 155°; C6-C11-C12-O13 4°,3.26

CCO[C@H]1C[C@@H](NP(C)C)[C@H](C(=O)Oc2snnc2S)S1

conformer,shape,relative energy (kcal/mol)
1,C1-C2-O3-C4 -180°; C2-O3-C4-C5 173°; C5-C6-N7-P8 -88°; C6-N7-P8-C9 101°; C6-C11-C12-O13 -16°; hydrogen bond N7-H···O3 2.25 Å,0.00
2,C1-C2-O3-C4 -179°; C2-O3-C4-C5 174°; C5-C6-N7-P8 -96°; C6-N7-P8-C9 96°; C6-C11-C12-O13 148°; hydrogen bond N7-H···O3 2.19 Å,0.85
3,C1-C2-O3-C4 69°; C2-O3-C4-C5 154°; C5-C6-N7-P8 -159°; C6-N7-P8-C9 -118°; C6-C11-C12-O13 120°,4.38
4,C1-C2-O3-C4 -73°; C2-O3-C4-C5 174°; C5-C6-N7-P8 -151°; C6-N7-P8-C9 -117°; C6-C11-C12-O13 123°,6.58
5,C1-C2-O3-C4 -180°; C2-O3-C4-C5 174°; C5-C6-N7-P8 -94°; C6-N7-P8-C9 105°; C6-C11-C12-O13 -90°; hydrogen bond N7-H···O3 2.23 Å,7.41

CCO[C@H]1C[C@](N[Si](C)(C)C)(OCC)C[C@H](Cl)S1

conformer,shape,relative energy (kcal/mol)
1,C1-C2-O3-C4 175°; C2-O3-C4-C5 161°; C5-C6-N7-Si8 -60°; C6-N7-Si8-C9 71°; C5-C6-O12-C13 -178°; O3 on C4 axial; N7 on C6 axial; O12 on C6 equatorial; Cl17 on C16 equatorial,0.00
2,C1-C2-O3-C4 179°; C2-O3-C4-C5 165°; C5-C6-N7-Si8 174°; C6-N7-Si8-C9 162°; C5-C6-O12-C13 44°; O3 on C4 axial; N7 on C6 axial; O12 on C6 equatorial; Cl17 on C16 equatorial; hydrogen bond N7-H···O3 2.11 Å,0.37
3,C1-C2-O3-C4 70°; C2-O3-C4-C5 137°; C5-C6-N7-Si8 -50°; C6-N7-Si8-C9 -43°; C5-C6-O12-C13 173°; O3 on C4 equatorial; N7 on C6 equatorial; O12 on C6 axial; Cl17 on C16 axial,0.93
4,C1-C2-O3-C4 -179°; C2-O3-C4-C5 163°; C5-C6-N7-Si8 32°; C6-N7-Si8-C9 171°; C5-C6-O12-C13 57°; O3 on C4 equatorial; N7 on C6 equatorial; O12 on C6 axial; Cl17 on C16 axial,1.03
5,C1-C2-O3-C4 -83°; C2-O3-C4-C5 158°; C5-C6-N7-Si8 176°; C6-N7-Si8-C9 162°; C5-C6-O12-C13 61°; O3 on C4 equatorial; N7 on C6 equatorial; O12 on C6 axial; Cl17 on C16 axial,1.39

CCO[C@H]1C[C@](N[Si](C)(C)C)(OCC)C[C@@H](Cl)S1

conformer,shape,relative energy (kcal/mol)
1,C1-C2-O3-C4 -175°; C2-O3-C4-C5 165°; C5-C6-N7-Si8 -49°; C6-N7-Si8-C9 -44°; C5-C6-O12-C13 176°; O3 on C4 equatorial; N7 on C6 equatorial; O12 on C6 axial; Cl17 on C16 equatorial,0.00
2,C1-C2-O3-C4 -178°; C2-O3-C4-C5 164°; C5-C6-N7-Si8 92°; C6-N7-Si8-C9 -172°; C5-C6-O12-C13 -179°; O3 on C4 equatorial; N7 on C6 equatorial; O12 on C6 axial; Cl17 on C16 equatorial,0.83
3,C1-C2-O3-C4 -82°; C2-O3-C4-C5 158°; C5-C6-N7-Si8 -50°; C6-N7-Si8-C9 -163°; C5-C6-O12-C13 176°; O3 on C4 equatorial; N7 on C6 equatorial; O12 on C6 axial; Cl17 on C16 equatorial,0.93
4,C1-C2-O3-C4 -82°; C2-O3-C4-C5 160°; C5-C6-N7-Si8 34°; C6-N7-Si8-C9 -72°; C5-C6-O12-C13 59°; O3 on C4 equatorial; N7 on C6 equatorial; O12 on C6 axial; Cl17 on C16 equatorial,1.39
5,C1-C2-O3-C4 -179°; C2-O3-C4-C5 102°; C5-C6-N7-Si8 33°; C6-N7-Si8-C9 52°; C5-C6-O12-C13 60°; O3 on C4 equatorial; N7 on C6 equatorial; O12 on C6 axial; Cl17 on C16 equatorial,2.72